Computed effects of one substituent (isolated molecules, 298.15 K, ±0.5 kcal/mol):

**Bond dissociation enthalpy**

| substituent | molecule | product | bond dissociation enthalpy (kcal/mol) |
| --- | --- | --- | --- |
| cyclopropyl | Sc1ccc(C2CC2)o1 | Sc1c[c]c(C2CC2)o1 + [H] | 119.2 |
| tert-butyl | CC(C)(C)c1ccc(S)o1 | CC(C)(C)c1[c]cc(S)o1 + [H] | 119.5 |
| isopropyl | CC(C)c1ccc(S)o1 | CC(C)c1[c]cc(S)o1 + [H] | 119.6 |
| aminomethyl | NCc1ccc(S)o1 | NCc1[c]cc(S)o1 + [H] | 119.7 |
| H | 2-mercaptofuran (Sc1ccco1) | Sc1c[c]co1 + [H] | 119.8 |
| hydroxymethyl | OCc1ccc(S)o1 | OCc1[c]cc(S)o1 + [H] | 119.9 |
| mercapto | Sc1ccc(S)o1 | Sc1[c]cc(S)o1 + [H] | 120.0 |
| methylthio | CSc1ccc(S)o1 | CSc1[c]cc(S)o1 + [H] | 120.1 |
| dimethylamino | CN(C)c1ccc(S)o1 | CN(C)c1[c]cc(S)o1 + [H] | 120.1 |
| ethynyl | C#Cc1ccc(S)o1 | C#Cc1[c]cc(S)o1 + [H] | 120.3 |
| amino | Nc1ccc(S)o1 | Nc1[c]cc(S)o1 + [H] | 120.5 |
| methoxycarbonyl | COC(=O)c1ccc(S)o1 | COC(=O)c1[c]cc(S)o1 + [H] | 120.5 |
| acetoxy | CC(=O)Oc1ccc(S)o1 | CC(=O)Oc1[c]cc(S)o1 + [H] | 120.9 |
| acetyl | CC(=O)c1ccc(S)o1 | CC(=O)c1[c]cc(S)o1 + [H] | 121.0 |
| bromo | Sc1ccc(Br)o1 | Sc1c[c]c(Br)o1 + [H] | 121.0 |
| trifluoromethyl | FC(F)(F)c1ccc(S)o1 | FC(F)(F)c1[c]cc(S)o1 + [H] | 121.0 |
| carboxy | O=C(O)c1ccc(S)o1 | O=C(O)c1[c]cc(S)o1 + [H] | 121.0 |
| chloro | Sc1ccc(Cl)o1 | Sc1c[c]c(Cl)o1 + [H] | 121.1 |
| acetamido | CC(=O)Nc1ccc(S)o1 | CC(=O)Nc1[c]cc(S)o1 + [H] | 121.5 |
| fluoro | Fc1ccc(S)o1 | Fc1[c]cc(S)o1 + [H] | 121.8 |

| substituent | molecule | product | bond dissociation enthalpy (kcal/mol) |
| --- | --- | --- | --- |
| vinyl | C=CC(O)CCF | C=C[CH]O + [CH2]CF | 72.7 |
| 4-chlorophenyl | OC(CCF)c1ccc(Cl)cc1 | O[CH]c1ccc(Cl)cc1 + [CH2]CF | 76.3 |
| trimethylsilyl | C[Si](C)(C)C(O)CCF | C[Si](C)(C)[CH]O + [CH2]CF | 82.1 |
| tert-butyl | CC(C)(C)C(O)CCF | CC(C)(C)[CH]O + [CH2]CF | 87.3 |
| H | OCCCF | [CH2]O + [CH2]CF | 87.9 |
| cyanomethyl | N#CCC(O)CCF | N#CC[CH]O + [CH2]CF | 89.8 |
| methoxy | COC(O)CCF | CO[CH]O + [CH2]CF | 91.0 |
| phenoxy | OC(CCF)Oc1ccccc1 | O[CH]Oc1ccccc1 + [CH2]CF | 91.3 |
| hydroxy | OC(O)CCF | O[CH]O + [CH2]CF | 93.0 |
| fluoro | OC(F)CCF | O[CH]F + [CH2]CF | 93.5 |

**Imine formation with methylamine with CN**

| substituent | molecule | product | reaction enthalpy (kcal/mol) |
| --- | --- | --- | --- |
| carboxy | CC(=O)Oc1cccc(C(=O)CC(=O)O)c1 | CN=C(CC(=O)O)c1cccc(OC(C)=O)c1 + O | -2.6 |
| nitro | CC(=O)Oc1cccc(C(=O)C[N+](=O)[O-])c1 | CN=C(C[N+](=O)[O-])c1cccc(OC(C)=O)c1 + O | -1.8 |
| bromo | CC(=O)Oc1cccc(C(=O)CBr)c1 | CN=C(CBr)c1cccc(OC(C)=O)c1 + O | -1.7 |
| methoxycarbonyl | COC(=O)CC(=O)c1cccc(OC(C)=O)c1 | CN=C(CC(=O)OC)c1cccc(OC(C)=O)c1 + O | -1.6 |
| chloro | CC(=O)Oc1cccc(C(=O)CCl)c1 | CN=C(CCl)c1cccc(OC(C)=O)c1 + O | -1.5 |
| trifluoromethyl | CC(=O)Oc1cccc(C(=O)CC(F)(F)F)c1 | CN=C(CC(F)(F)F)c1cccc(OC(C)=O)c1 + O | -1.2 |
| acetoxy | CC(=O)OCC(=O)c1cccc(OC(C)=O)c1 | CN=C(COC(C)=O)c1cccc(OC(C)=O)c1 + O | -1.1 |
| fluoro | CC(=O)Oc1cccc(C(=O)CF)c1 | CN=C(CF)c1cccc(OC(C)=O)c1 + O | -0.9 |
| carbamoyl | CC(=O)Oc1cccc(C(=O)CC(N)=O)c1 | CN=C(CC(N)=O)c1cccc(OC(C)=O)c1 + O | -0.7 |
| ethynyl | C#CCC(=O)c1cccc(OC(C)=O)c1 | C#CCC(=NC)c1cccc(OC(C)=O)c1 + O | -0.5 |
| hydroxy | CC(=O)Oc1cccc(C(=O)CO)c1 | CN=C(CO)c1cccc(OC(C)=O)c1 + O | -0.4 |
| acetamido | CC(=O)NCC(=O)c1cccc(OC(C)=O)c1 | CN=C(CNC(C)=O)c1cccc(OC(C)=O)c1 + O | -0.1 |
| tert-butyl | CC(=O)Oc1cccc(C(=O)CC(C)(C)C)c1 | CN=C(CC(C)(C)C)c1cccc(OC(C)=O)c1 + O | 0.1 |
| H | CC(=O)Oc1cccc(C(C)=O)c1 | CN=C(C)c1cccc(OC(C)=O)c1 + O | 0.1 |
| methylthio | CSCC(=O)c1cccc(OC(C)=O)c1 | CN=C(CSC)c1cccc(OC(C)=O)c1 + O | 0.1 |
| ethyl | CCCC(=O)c1cccc(OC(C)=O)c1 | CCCC(=NC)c1cccc(OC(C)=O)c1 + O | 0.2 |
| cyclopropyl | CC(=O)Oc1cccc(C(=O)CC2CC2)c1 | CN=C(CC1CC1)c1cccc(OC(C)=O)c1 + O | 0.4 |
| hydroxymethyl | CC(=O)Oc1cccc(C(=O)CCO)c1 | CN=C(CCO)c1cccc(OC(C)=O)c1 + O | 0.4 |
| methyl | CCC(=O)c1cccc(OC(C)=O)c1 | CCC(=NC)c1cccc(OC(C)=O)c1 + O | 0.8 |
| aminomethyl | CC(=O)Oc1cccc(C(=O)CCN)c1 | CN=C(CCN)c1cccc(OC(C)=O)c1 + O | 2.3 |